Distorted molecules, calculated positions (Å), relaxed positions (Å), forces (eV/Å, ±0.009) and work on the way back, half of force times distance (eV). Atoms in the order of the SMILES, hydrogens last

COC(=O)[C@@H]1C=C(OC)C1

atom x y z x0 y0 z0 Fx Fy Fz work
C1 3.61 -0.96 -0.55 3.48 -1.17 -0.45 -1.61 -6.84 12.28 1.44
O2 2.65 -0.17 0.11 2.54 -0.19 -0.01 -1.35 0.17 -4.20 0.32
C3 1.45 -0.24 -0.88 1.43 -0.11 -0.76 0.28 10.47 12.40 1.42
O4 1.31 -0.88 -1.74 1.24 -0.79 -1.74 -0.72 -7.65 -9.66 -0.32
C5 0.43 0.89 -0.33 0.47 0.90 -0.19 2.36 -1.71 3.01 0.25
C6 -0.54 0.34 0.73 -0.50 0.30 0.83 -0.76 -2.04 1.84 0.12
C7 -1.65 0.63 -0.07 -1.56 0.57 0.04 2.94 -2.97 2.55 0.36
O8 -2.90 0.14 0.05 -2.88 0.41 0.12 3.94 5.32 -8.72 0.45
C9 -3.18 -0.15 1.20 -3.29 -0.23 1.32 -9.05 -8.12 9.47 1.39
C10 -0.79 1.17 -1.14 -0.78 1.20 -1.07 -0.45 -3.17 -3.47 -0.17
H11 4.49 -1.26 0.31 4.32 -1.11 0.24 -2.32 1.28 -2.67 0.39
H12 3.95 -1.02 -1.43 3.80 -0.97 -1.46 2.02 1.16 -7.11 -0.02
H13 2.93 -2.28 -0.47 3.03 -2.17 -0.41 2.16 3.07 -0.57 0.26
H14 0.99 1.66 0.25 1.02 1.77 0.15 -0.11 -0.10 -1.64 0.07
H15 -0.29 -0.29 1.81 -0.35 -0.15 1.80 -0.98 2.15 -3.29 0.20
H16 -4.43 -0.28 1.10 -4.37 -0.31 1.27 2.57 0.33 0.87 0.15
H17 -3.15 0.23 2.24 -3.00 0.37 2.18 1.29 1.76 -1.11 0.25
H18 -3.03 -1.30 1.46 -2.84 -1.22 1.39 0.51 1.60 -0.55 0.13
H19 -0.80 0.58 -2.16 -0.79 0.65 -2.01 -0.13 1.35 1.85 0.19
H20 -0.93 2.15 -1.22 -0.96 2.26 -1.24 -0.57 3.93 -1.25 0.24

Sum of the work: 7.12 eV. Energy above the relaxed shape: 7.81 eV

O=CC=C=CBr

atom x y z x0 y0 z0 Fx Fy Fz work
O1 2.25 1.79 0.57 2.24 1.75 0.59 -1.70 -1.79 -0.98 0.03
C2 1.36 1.10 0.01 1.34 1.15 0.06 1.88 2.24 3.09 0.11
C3 0.41 0.28 0.74 0.41 0.27 0.80 2.07 0.35 3.56 0.11
C4 -0.54 -0.37 0.18 -0.55 -0.36 0.16 -1.31 -0.46 -1.08 0.02
C5 -1.46 -0.94 -0.53 -1.48 -0.96 -0.51 -0.65 -0.49 -0.23 0.01
Br6 -1.16 -2.68 -1.23 -1.22 -2.67 -1.27 0.01 -0.04 -0.04 0.00
H7 1.20 1.24 -1.00 1.16 1.22 -1.03 -0.29 -0.04 -2.52 0.04
H8 0.61 0.20 1.88 0.56 0.17 1.87 -0.45 0.13 -1.97 0.02
H9 -2.46 -0.58 -0.75 -2.47 -0.55 -0.67 0.44 0.10 0.17 0.01

Sum of the work: 0.35 eV. Energy above the relaxed shape: 0.33 eV

C#CC/C=C\CCC

atom x y z x0 y0 z0 Fx Fy Fz work
C1 1.92 -2.83 -0.60 1.91 -2.83 -0.61 2.25 -1.25 0.58 -0.01
C2 0.94 -2.25 -0.90 0.89 -2.26 -0.89 -3.66 1.75 -0.52 0.08
C3 -0.34 -1.57 -1.20 -0.33 -1.53 -1.23 1.64 1.58 -1.96 0.07
C4 -0.05 -0.13 -1.75 -0.02 -0.13 -1.70 -0.50 -1.42 1.85 0.04
C5 -0.41 0.98 -1.13 -0.43 1.00 -1.12 -0.06 1.50 -0.35 0.01
C6 -1.26 1.15 0.08 -1.26 1.15 0.12 0.74 -1.01 1.64 0.03
C7 -0.43 1.66 1.30 -0.43 1.63 1.31 -0.65 -1.67 1.22 0.03
C8 0.55 0.56 1.81 0.56 0.58 1.79 -0.67 0.89 -0.74 0.01
H9 2.79 -3.34 -0.36 2.81 -3.34 -0.36 0.63 -0.33 0.16 0.01
H10 -1.01 -1.50 -0.38 -0.99 -1.52 -0.37 -0.49 -0.21 1.05 0.00
H11 -0.83 -2.07 -2.02 -0.84 -2.07 -2.03 -0.28 -0.55 -0.14 0.00
H12 0.58 -0.07 -2.58 0.61 -0.06 -2.58 0.70 -0.05 -1.08 0.01
H13 -0.07 1.96 -1.54 -0.10 1.93 -1.57 -0.17 -0.82 0.11 0.01
H14 -2.01 1.89 -0.08 -2.05 1.88 -0.08 -0.82 0.48 -0.40 0.01
H15 -1.75 0.20 0.39 -1.75 0.21 0.38 0.11 0.63 -0.29 0.00
H16 -1.09 1.89 2.19 -1.10 1.90 2.13 0.32 0.08 -1.10 0.03
H17 0.10 2.54 1.02 0.11 2.54 1.04 0.43 0.70 -0.09 0.00
H18 0.05 -0.32 2.17 0.03 -0.32 2.13 -0.43 -0.37 -0.02 0.00
H19 1.17 0.90 2.62 1.16 0.95 2.63 0.41 0.48 0.58 0.01
H20 1.20 0.29 1.00 1.24 0.28 1.00 0.51 -0.40 -0.50 0.01

Sum of the work: 0.38 eV. Energy above the relaxed shape: 0.39 eV

C#CC/C=C/C=C/C=C\CF

atom x y z x0 y0 z0 Fx Fy Fz work
C1 -3.29 1.53 -2.57 -3.32 1.53 -2.50 3.59 4.45 3.44 0.07
C2 -2.68 2.36 -1.91 -2.62 2.30 -1.89 -0.84 -2.30 -1.64 0.03
C3 -1.80 3.20 -1.18 -1.77 3.22 -1.14 1.27 2.38 1.36 0.07
C4 -0.69 2.54 -0.32 -0.69 2.55 -0.33 -1.20 -0.99 -0.75 0.00
C5 -0.50 1.19 -0.25 -0.46 1.23 -0.28 2.69 5.08 2.26 0.12
C6 0.59 0.67 0.53 0.59 0.64 0.51 0.55 -0.73 0.72 0.00
C7 0.82 -0.64 0.62 0.82 -0.69 0.57 0.49 -3.00 -0.62 0.09
C8 1.95 -1.35 1.39 1.88 -1.26 1.37 -3.54 12.95 -1.92 0.73
C9 2.15 -2.51 1.59 2.16 -2.57 1.52 -0.76 -11.18 -1.91 0.40
C10 1.45 -3.68 0.89 1.41 -3.70 0.90 -1.54 0.06 1.23 0.04
F11 2.29 -4.54 0.22 2.31 -4.57 0.29 0.60 0.23 0.19 0.01
H12 -3.87 0.91 -3.03 -3.94 0.87 -3.04 -3.00 -3.24 -2.47 0.18
H13 -1.30 3.97 -1.87 -1.31 3.93 -1.83 -0.62 -1.02 0.71 0.04
H14 -2.44 3.84 -0.50 -2.39 3.82 -0.47 0.76 -0.56 -0.53 0.02
H15 -0.07 3.20 0.26 -0.05 3.22 0.24 -0.05 0.14 0.01 0.00
H16 -1.01 0.61 -0.85 -1.09 0.57 -0.85 -2.61 -3.10 -2.60 0.17
H17 1.26 1.32 1.10 1.22 1.31 1.09 -0.34 0.28 -0.17 0.01
H18 0.19 -1.33 -0.01 0.18 -1.34 -0.01 0.50 0.88 0.79 -0.01
H19 2.54 -0.60 1.89 2.50 -0.55 1.91 0.46 0.17 0.23 0.00
H20 2.94 -2.88 2.05 2.98 -2.86 2.16 3.37 -1.00 2.51 0.20
H21 0.88 -4.28 1.64 0.87 -4.28 1.64 0.51 0.30 -0.44 0.00
H22 0.73 -3.32 0.18 0.71 -3.37 0.13 -0.30 0.18 -0.40 0.01

Sum of the work: 2.15 eV. Energy above the relaxed shape: 2.01 eV

CS(=O)(=O)C/N=C/c1ccc(Cl)cc1

atom x y z x0 y0 z0 Fx Fy Fz work
C1 1.47 3.33 0.27 1.51 3.27 0.34 -0.27 -3.07 2.13 0.16
S2 0.28 2.84 1.70 0.26 2.93 1.53 -4.28 4.19 -9.65 1.05
O3 -1.00 2.74 0.85 -1.00 2.84 0.86 2.69 -0.40 3.07 0.00
O4 0.33 3.91 2.63 0.43 3.81 2.65 0.47 -0.21 2.20 0.06
C5 0.65 1.29 2.15 0.67 1.28 2.11 2.54 -2.86 -5.77 0.16
N6 0.78 0.18 0.98 0.69 0.35 1.02 -3.25 1.07 1.19 0.26
C7 -0.40 -0.45 0.79 -0.36 -0.34 0.84 3.17 2.53 0.97 0.23
C8 -0.53 -1.33 -0.32 -0.51 -1.30 -0.26 -5.42 -2.13 1.89 -0.03
C9 0.43 -1.60 -1.17 0.53 -1.52 -1.17 7.67 4.28 -0.12 0.55
C10 0.50 -2.43 -2.18 0.38 -2.43 -2.20 -7.47 -2.45 0.06 0.45
C11 -0.82 -3.01 -2.32 -0.83 -3.11 -2.33 5.06 -2.30 -3.63 0.11
Cl12 -0.95 -4.18 -3.62 -1.03 -4.24 -3.62 -0.20 0.11 -0.14 0.00
C13 -1.81 -2.96 -1.47 -1.87 -2.90 -1.44 -5.01 -2.25 -0.45 0.08
C14 -1.80 -2.12 -0.47 -1.70 -1.99 -0.41 5.04 5.30 3.09 0.69
H15 1.23 4.28 -0.14 1.26 4.24 -0.08 -0.43 0.54 0.13 -0.01
H16 2.41 3.26 0.79 2.47 3.30 0.83 0.72 0.46 -0.39 0.02
H17 1.38 2.48 -0.44 1.48 2.49 -0.42 0.02 0.71 0.29 0.01
H18 1.53 1.27 2.60 1.64 1.34 2.59 3.98 -0.03 2.03 0.21
H19 -0.02 1.05 2.77 -0.11 1.08 2.86 -4.99 -1.92 4.47 0.40
H20 -1.22 -0.25 1.48 -1.22 -0.25 1.52 -0.13 -0.11 -0.40 -0.01
H21 1.39 -0.96 -1.11 1.46 -0.98 -1.04 -1.49 -0.80 0.63 -0.02
H22 1.08 -2.64 -2.97 1.17 -2.61 -2.91 3.05 -0.17 -2.22 0.07
H23 -2.75 -3.49 -1.60 -2.80 -3.44 -1.56 0.44 -0.22 -0.47 -0.03
H24 -2.51 -1.79 0.19 -2.51 -1.82 0.29 -1.94 -0.27 1.07 0.06

Sum of the work: 4.45 eV. Energy above the relaxed shape: 4.50 eV

CC(=O)CC[C@@](N)(O)C=O

atom x y z x0 y0 z0 Fx Fy Fz work
C1 -1.08 1.42 2.49 -1.08 1.42 2.49 0.33 -1.10 0.15 0.00
C2 -0.83 0.18 1.53 -0.87 0.31 1.49 -5.55 18.06 -5.36 1.39
O3 -0.53 -0.80 1.83 -0.53 -0.80 1.83 4.74 -15.56 4.73 0.00
C4 -1.12 0.66 0.04 -1.12 0.66 0.04 0.35 -1.06 0.43 0.00
C5 -0.72 -0.43 -0.94 -0.72 -0.43 -0.94 -0.09 0.21 -0.23 0.00
C6 0.78 -0.55 -1.17 0.78 -0.55 -1.17 -0.01 0.04 -0.03 0.00
N7 0.99 -1.52 -2.23 0.99 -1.52 -2.23 0.07 -0.04 0.01 0.00
O8 1.33 0.72 -1.45 1.33 0.72 -1.45 0.03 -0.03 0.02 0.00
C9 1.51 -1.14 0.03 1.51 -1.14 0.03 0.08 0.02 -0.11 0.00
O10 2.44 -0.56 0.54 2.44 -0.56 0.54 -0.04 -0.03 0.04 0.00
H11 -0.32 2.18 2.33 -0.32 2.18 2.33 0.05 -0.18 -0.10 0.00
H12 -2.05 1.89 2.34 -2.05 1.89 2.34 0.02 -0.24 -0.15 0.00
H13 -1.00 1.03 3.50 -1.00 1.03 3.50 -0.05 0.23 0.24 0.00
H14 -2.18 0.88 -0.05 -2.18 0.88 -0.05 0.02 -0.10 0.19 0.00
H15 -0.60 1.59 -0.19 -0.60 1.59 -0.19 0.10 -0.08 0.26 0.00
H16 -1.17 -0.20 -1.91 -1.17 -0.20 -1.91 0.03 -0.10 -0.05 0.00
H17 -1.11 -1.39 -0.62 -1.11 -1.39 -0.62 -0.02 -0.04 -0.02 0.00
H18 1.96 -1.53 -2.51 1.96 -1.53 -2.51 -0.02 0.00 0.01 0.00
H19 0.45 -1.25 -3.05 0.45 -1.25 -3.05 -0.03 0.01 0.00 0.00
H20 2.09 0.81 -0.85 2.09 0.81 -0.85 -0.02 0.01 -0.03 0.00
H21 1.19 -2.13 0.36 1.19 -2.13 0.36 0.00 -0.01 0.01 0.00

Sum of the work: 1.39 eV. Energy above the relaxed shape: 1.24 eV